Bond lengths and angles, computed (isolated molecules, atoms numbered as in the SMILES, hydrogens last)

**CO[C@@H](C)OC[C@@H](c1c[nH]cn1)[C@@]1(C#N)CO[C@@H](SC)C1**

bond: length (Å)
- C1-O2: 1.416
- O2-C3: 1.385
- C3-C4: 1.507
- C3-O5: 1.422
- O5-C6: 1.411
- C6-C7: 1.519
- C7-C8: 1.496
- C8:C9: 1.371
- C9:N10: 1.373
- N10:C11: 1.357
- C11:N12: 1.312
- C7-C13: 1.547
- C13-C14: 1.469
- C14#N15: 1.157
- C13-C16: 1.537
- C16-O17: 1.421
- O17-C18: 1.424
- C18-S19: 1.805
- S19-C20: 1.800
- C18-C21: 1.525
- N12:C8: 1.379
- C21-C13: 1.537

angle: value (degrees)
- C1-O2-C3: 113.0
- O2-C3-C4: 108.1
- O2-C3-O5: 108.4
- C4-C3-O5: 110.9
- C3-O5-C6: 113.2
- O5-C6-C7: 108.8
- C6-C7-C8: 110.1
- C6-C7-C13: 113.1
- C8-C7-C13: 111.3
- C7-C8-C9: 128.9
- C7-C8-N12: 120.9
- C9-C8-N12: 110.2
- C8-C9-N10: 105.3
- C9-N10-C11: 107.5

**CO[C@@H](C)OC[C@@H](c1c[nH]cn1)[C@@]1(C#N)CO[C@H](SC)C1**

bond: length (Å)
- C1-O2: 1.416
- O2-C3: 1.385
- C3-C4: 1.507
- C3-O5: 1.422
- O5-C6: 1.410
- C6-C7: 1.524
- C7-C8: 1.496
- C8:C9: 1.371
- C9:N10: 1.374
- N10:C11: 1.357
- C11:N12: 1.312
- C7-C13: 1.557
- C13-C14: 1.463
- C14#N15: 1.158
- C13-C16: 1.541
- C16-O17: 1.416
- O17-C18: 1.418
- C18-S19: 1.807
- S19-C20: 1.800
- C18-C21: 1.537
- N12:C8: 1.380
- C21-C13: 1.546

angle: value (degrees)
- C1-O2-C3: 113.0
- O2-C3-C4: 108.1
- O2-C3-O5: 108.3
- C4-C3-O5: 111.0
- C3-O5-C6: 113.1
- O5-C6-C7: 110.3
- C6-C7-C8: 108.3
- C6-C7-C13: 113.4
- C8-C7-C13: 112.0
- C7-C8-C9: 128.7
- C7-C8-N12: 121.2
- C9-C8-N12: 110.1
- C8-C9-N10: 105.4
- C9-N10-C11: 107.4

**CO[C@@H](C)OC[C@@H](c1c[nH]cn1)[C@]1(C#N)CO[C@H](SC)C1**

bond: length (Å)
- C1-O2: 1.419
- O2-C3: 1.385
- C3-C4: 1.508
- C3-O5: 1.421
- O5-C6: 1.415
- C6-C7: 1.519
- C7-C8: 1.496
- C8:C9: 1.370
- C9:N10: 1.372
- N10:C11: 1.356
- C11:N12: 1.311
- C7-C13: 1.557
- C13-C14: 1.468
- C14#N15: 1.157
- C13-C16: 1.546
- C16-O17: 1.419
- O17-C18: 1.410
- C18-S19: 1.818
- S19-C20: 1.802
- C18-C21: 1.534
- N12:C8: 1.381
- C21-C13: 1.556

angle: value (degrees)
- C1-O2-C3: 112.8
- O2-C3-C4: 108.2
- O2-C3-O5: 108.7
- C4-C3-O5: 110.5
- C3-O5-C6: 113.4
- O5-C6-C7: 109.0
- C6-C7-C8: 112.7
- C6-C7-C13: 112.6
- C8-C7-C13: 112.1
- C7-C8-C9: 129.8
- C7-C8-N12: 120.2
- C9-C8-N12: 110.0
- C8-C9-N10: 105.4
- C9-N10-C11: 107.5

**CO[C@@H](C[C@@H]1CNC[C@@H](/C=N/O)C1)[C@H]1CCCS[C@@H]1S**

bond: length (Å)
- C1-O2: 1.410
- O2-C3: 1.420
- C3-C4: 1.528
- C4-C5: 1.532
- C5-C6: 1.531
- C6-N7: 1.457
- N7-C8: 1.455
- C8-C9: 1.536
- C9-C10: 1.490
- C10=N11: 1.273
- N11-O12: 1.405
- C9-C13: 1.533
- C3-C14: 1.529
- C14-C15: 1.527
- C15-C16: 1.532
- C16-C17: 1.532
- C17-S18: 1.803
- S18-C19: 1.811
- C19-S20: 1.827
- C13-C5: 1.533
- C19-C14: 1.543

angle: value (degrees)
- C1-O2-C3: 112.7
- O2-C3-C4: 112.1
- O2-C3-C14: 107.1
- C4-C3-C14: 112.4
- C3-C4-C5: 112.9
- C4-C5-C6: 111.6
- C4-C5-C13: 112.5
- C6-C5-C13: 108.9
- C5-C6-N7: 114.4
- C6-N7-C8: 111.7
- N7-C8-C9: 114.0
- C8-C9-C10: 110.5
- C8-C9-C13: 109.8
- C10-C9-C13: 110.5